# Reaction enthalpies from bond strengths, calculated (isolated molecules, 298.15 K, bond dissociation enthalpies in kcal/mol, from a machine-learned potential, ±0.5 kcal/mol)

O=[N+]([O-])OC=CC1CC1 + OO (hydrogen peroxide) → O=[N+]([O-])OC=CO + OC1CC1 (hydroxycyclopropane): ΔH -50.5 kcal/mol
  broken: C-C in O=[N+]([O-])OC=CC1CC1 114.5, O-O in OO (hydrogen peroxide) 50.1
  formed: C-O in O=[N+]([O-])OC=CO 112.4, C-O in OC1CC1 (hydroxycyclopropane) 102.7

OB(O)C=CC1CO1 + C (methane) → CC(=CB(O)O)C1CO1 + [H][H] (hydrogen): ΔH 9.2 kcal/mol
  broken: C-H in OB(O)C=CC1CO1 104.2, C-H in C (methane) 104.7
  formed: C-C in CC(=CB(O)O)C1CO1 95.6, H-H in [H][H] (hydrogen) 104.1